**Computed reaction enthalpies from bond strengths (gas phase, 298.15 K, bond dissociation enthalpies in kJ/mol, ±2 kJ/mol)**

O=C(O)N1CCOC(Cc2ccccc2)C1 + O (water) -> O=C(O)O + c1ccc(CC2CNCCO2)cc1; broken C-N in O=C(O)N1CCOC(Cc2ccccc2)C1 405.9, O-H in O (water) 496.4; formed C-O in O=C(O)O 465.2, N-H in c1ccc(CC2CNCCO2)cc1 397.1; ΔH 902.3 - 862.3 = 40.0 kJ/mol

O=CC1CN(C=O)CCO1 + ClCl (chlorine) -> O=CCl + O=CN1CCOC(Cl)C1; broken C-C in O=CC1CN(C=O)CCO1 335.5, Cl-Cl in ClCl (chlorine) 242.0; formed C-Cl in O=CCl 347.1, C-Cl in O=CN1CCOC(Cl)C1 355.8; ΔH 577.5 - 702.9 = -125.4 kJ/mol

O=CC1CN(F)CCO1 + O (water) -> O=CC1CN(O)CCO1 + F (hydrogen fluoride); broken N-F in O=CC1CN(F)CCO1 297.0, O-H in O (water) 496.4; formed N-O in O=CC1CN(O)CCO1 264.0, F-H in F (hydrogen fluoride) 570.3; ΔH 793.4 - 834.3 = -40.9 kJ/mol